**Conformers of CO/C(CO)=N/Cc1ccc([N+](=O)[O-])cc1 (computed, isolated molecules, atoms numbered as in the SMILES, hydrogens last, machine-learned potential, ±0.1 kcal/mol)**

| conformer | shape | relative energy (kcal/mol) |
| --- | --- | --- |
| 1 | C1-O2-C3-C4 -179°; O2-C3-C4-O5 -14°; C3-C4-O5-H22 22°; C3-N6-C7-C8 177°; N6-C7-C8-C9 6° | 0.00 |
| 2 | C1-O2-C3-C4 178°; O2-C3-C4-O5 29°; C3-C4-O5-H22 -36°; C3-N6-C7-C8 -76°; N6-C7-C8-C9 -44° | 0.36 |
| 3 | C1-O2-C3-C4 178°; O2-C3-C4-O5 32°; C3-C4-O5-H22 -37°; C3-N6-C7-C8 -82°; N6-C7-C8-C9 124° | 0.41 |
| 4 | C1-O2-C3-C4 -178°; O2-C3-C4-O5 -123°; C3-C4-O5-H22 69°; C3-N6-C7-C8 144°; N6-C7-C8-C9 23° | 0.76 |